**Electron affinities of radicals (calculated, isolated molecules, 298.15 K, ±0.02 eV)**

radical: anion; electron affinity (eV)
[CH2]C(=O)C=C(C)CCO: [CH2-]C(=O)C=C(C)CCO; 2.033
CC(=O)[CH]C=C(C)CC(C)=O: CC(=O)[CH-]C=C(C)CC(C)=O; 2.040
CC(=O)[CH]C(C)=COC(F)(F)F: CC(=O)[CH-]C(C)=COC(F)(F)F; 2.084
CC(=O)[CH]C(C)=CCC(C)=O: CC(=O)[CH-]C(C)=CCC(C)=O; 2.099
[CH2]C(=O)CC(C)=COC(F)(F)F: [CH2-]C(=O)CC(C)=COC(F)(F)F; 2.170
CC(=O)C=C(C)CC[O]: CC(=O)C=C(C)CC[O-]; 2.188
[CH2]C(=O)CC=C(C)C(C)=O: [CH2-]C(=O)CC=C(C)C(C)=O; 2.268
[CH2]C(=O)CC(C)=CCC(C)=O: [CH2-]C(=O)CC(C)=CCC(C)=O; 2.271
[CH2]C(=O)C(C)=CCC(C)=O: [CH2-]C(=O)C(C)=CCC(C)=O; 2.292
[CH2]C(=O)CC=C(C)CC(C)=O: [CH2-]C(=O)CC=C(C)CC(C)=O; 2.311
[CH2]C(=O)CC(C)=CS(C)(=O)=O: [CH2-]C(=O)CC(C)=CS(C)(=O)=O; 2.410
CC(=O)[CH]C=C(C)C(=O)O: CC(=O)[CH-]C=C(C)C(=O)O; 2.491
CC(=O)[CH]C=C(C)C(C)=O: CC(=O)[CH-]C=C(C)C(C)=O; 2.492
[CH2]S(=O)(=O)C=C(C)CC(C)=O: [CH2-]S(=O)(=O)C=C(C)CC(C)=O; 2.568
CC(=O)[CH]C(C)=CS(C)(=O)=O: CC(=O)[CH-]C(C)=CS(C)(=O)=O; 2.726
CC(=O)CC=C(C)C([O])=O: CC(=O)CC=C(C)C(=O)[O-]; 3.761